**Bonds broken and formed (calculated, isolated molecules, 298.15 K, bond dissociation enthalpies in kcal/mol, ±0.5 kcal/mol)**

CN(C)CC(=O)OCO + water (O) -> O=C(O)OCO + trimethylamine (CN(C)C)
Broken: C-C in CN(C)CC(=O)OCO 84.2, O-H in water (O) 118.6
Formed: C-O in O=C(O)OCO 112.9, C-H in trimethylamine (CN(C)C) 92.4
ΔH = 202.8 - 205.3 = -2.5 kcal/mol

CN(C)COC(=O)CN + water (O) -> hydroxylamine (NO) + CC(=O)OCN(C)C
Broken: N-C in CN(C)COC(=O)CN 82.3, O-H in water (O) 118.6
Formed: N-O in hydroxylamine (NO) 63.6, C-H in CC(=O)OCN(C)C 98.2
ΔH = 200.9 - 161.8 = 39.1 kcal/mol